# Reaction energies, calculated (gas phase, 298.15 K, machine-learned potential, ±3 kJ/mol)

| reaction | type | reaction enthalpy (kJ/mol) | ΔG (kJ/mol) | log10 K |
| --- | --- | --- | --- | --- |
| CCCC(=S)CCl + ClCl -> CCCC(=S)C(Cl)Cl + Cl | chlorination of a saturated carbon | -110 | -106 | 18.6 |
| NC(=O)c1ccc2nc(C(F)(F)F)[nH]c2c1 + O[N+](=O)[O-] -> NC(=O)c1cc([N+](=O)[O-])c2nc(C(F)(F)F)[nH]c2c1 + O | nitration of the aromatic ring with nitric acid | -100 | -95 | 16.6 |
| CC(C)c1nccc(NC2CNC3OCCC23)n1 + O[N+](=O)[O-] -> CC(C)c1ncc([N+](=O)[O-])c(NC2CNC3OCCC23)n1 + O | nitration of the aromatic ring with nitric acid | -119 | -112 | 19.6 |
| CC(=O)CC(O)OC(F)(F)F + O -> CC(O)(O)CC(O)OC(F)(F)F | hydration of the carbonyl group | -29 | 23 | -4.0 |
| OOCC=COC(F)(F)F + BrBr -> OOCC(Br)C(Br)OC(F)(F)F | addition of bromine to the C=C bond | -106 | -55 | 9.7 |
| CC(C)c1cc2cccc(-c3ccccc3)c2[nH]1 + ClCl -> CC(CCl)c1cc2cccc(-c3ccccc3)c2[nH]1 + Cl | chlorination of a saturated carbon | -122 | -118 | 20.7 |
| C=Cc1cccc(C=CC#N)c1 + O[N+](=O)[O-] -> C=Cc1cc(C=CC#N)cc([N+](=O)[O-])c1 + O | nitration of the aromatic ring with nitric acid | -123 | -114 | 19.9 |
| O=COc1ccccc1 + ClCl -> O=COc1cccc(Cl)c1 + Cl | chlorination of the aromatic ring | -120 | -118 | 20.6 |